Calculated electron affinities of radicals (gas phase, 298.15 K, ±0.6 kcal/mol):

| radical | anion | electron affinity (kcal/mol) |
| --- | --- | --- |
| [C]#CCC=COC(C=C)OC(C)=O | [C-]#CCC=COC(C=C)OC(C)=O | 73.9 |
| C#CCC=COC(C=C)OC([CH2])=O | C#CCC=COC(C=C)OC([CH2-])=O | 53.5 |
| O=C([N]CC(F)(F)F)c1cccc(O)c1 | O=C([N-]CC(F)(F)F)c1cccc(O)c1 | 81.2 |
| [O]c1cccc(C(=O)NCC(F)(F)F)c1 | O=C(NCC(F)(F)F)c1cccc([O-])c1 | 64.1 |
| [C]#CC1CCC=C1C(=O)O | [C-]#CC1CCC=C1C(=O)O | 85.1 |
| C#CC1CCC=C1C([O])=O | C#CC1CCC=C1C(=O)[O-] | 81.6 |